# Tautomers (computed, isolated molecules, 298.15 K, ±0.016 eV)

tautomer A    tautomer B    ΔH (A to B) (eV)  ΔG (A to B) (eV)  B at equilibrium (%)
CSC(=CO)CC=O  CSC(C=O)CC=O  -0.240            -0.236            >99
CSC(C=CO)=CO  CSC(C=O)CC=O  -0.337            -0.371            >99
CSC(C=O)C=CO  CSC(C=O)CC=O  -0.245            -0.299            >99